**Computed conformers (isolated molecules, atoms numbered as in the SMILES, hydrogens last, machine-learned potential, ±0.1 kcal/mol)**

COc1ccc(/C(O)=C\C(=O)CC2CCC2)cc1

conformer,shape,relative energy (kcal/mol)
1,C1-O2-C3-C4 -1°; C5-C6-C7-O8 -46°; C6-C7-O8-H24 -11°; C7-C9-C10-O11 -4°; C9-C10-C12-C13 -76°,0.00
2,C1-O2-C3-C4 2°; C5-C6-C7-O8 132°; C6-C7-O8-H24 -11°; C7-C9-C10-O11 -2°; C9-C10-C12-C13 -95°,0.31
3,C1-O2-C3-C4 1°; C5-C6-C7-O8 130°; C6-C7-O8-H24 -10°; C7-C9-C10-O11 7°; C9-C10-C12-C13 -105°,0.36
4,C1-O2-C3-C4 2°; C5-C6-C7-O8 112°; C6-C7-O8-H24 -8°; C7-C9-C10-O11 176°; C9-C10-C12-C13 -162°,0.55
5,C1-O2-C3-C4 -180°; C5-C6-C7-O8 -86°; C6-C7-O8-H24 -2°; C7-C9-C10-O11 179°; C9-C10-C12-C13 -178°,0.78

FC(F)[C@H]1CCNCN1

conformer,shape,relative energy (kcal/mol)
1,F1-C2-C4-C5 -179°; C2 on C4 equatorial,0.00
2,F1-C2-C4-C5 -60°; C2 on C4 equatorial,1.80
3,F1-C2-C4-C5 -180°; C2 on C4 equatorial,2.32
4,F1-C2-C4-C5 53°; C2 on C4 equatorial,2.70
5,F1-C2-C4-C5 67°; C2 on C4 equatorial,5.25

COCCC(=O)CCO

conformer,shape,relative energy (kcal/mol)
1,C1-O2-C3-C4 173°; O2-C3-C4-C5 -67°; C3-C4-C5-O6 -50°; C4-C5-C7-C8 -83°; C5-C7-C8-O9 68°; hydrogen bond O9-H···O2 1.89 Å,0.00
2,C1-O2-C3-C4 178°; O2-C3-C4-C5 -62°; C3-C4-C5-O6 -72°; C4-C5-C7-C8 -175°; C5-C7-C8-O9 -63°; hydrogen bond O9-H···O6 2.16 Å,0.27
3,C1-O2-C3-C4 179°; O2-C3-C4-C5 -180°; C3-C4-C5-O6 1°; C4-C5-C7-C8 -173°; C5-C7-C8-O9 -64°; hydrogen bond O9-H···O6 2.16 Å,0.87
4,C1-O2-C3-C4 68°; O2-C3-C4-C5 46°; C3-C4-C5-O6 -126°; C4-C5-C7-C8 178°; C5-C7-C8-O9 -62°; hydrogen bond O9-H···O6 2.19 Å,1.80

C=C[C@H](OC(=O)CC)B(O)O

conformer,shape,relative energy (kcal/mol)
1,C1-C2-C3-O4 -118°; C2-C3-O4-C5 -64°; C3-O4-C5-O6 -5°; O4-C5-C7-C8 99°; C2-C3-B9-O10 -103°; hydrogen bond O11-H···O6 1.81 Å,0.00
2,C1-C2-C3-O4 -141°; C2-C3-O4-C5 161°; C3-O4-C5-O6 4°; O4-C5-C7-C8 -91°; C2-C3-B9-O10 171°; hydrogen bond O10-H···O6 1.91 Å,1.11
3,C1-C2-C3-O4 -132°; C2-C3-O4-C5 177°; C3-O4-C5-O6 1°; O4-C5-C7-C8 -88°; C2-C3-B9-O10 86°,1.13
4,C1-C2-C3-O4 -116°; C2-C3-O4-C5 -63°; C3-O4-C5-O6 -4°; O4-C5-C7-C8 86°; C2-C3-B9-O10 -100°; hydrogen bond O11-H···O6 1.83 Å,3.30

N#CCC[C@H](N)CN

conformer,shape,relative energy (kcal/mol)
1,C2-C3-C4-C5 -58°; C3-C4-C5-N6 -56°; C4-C5-N6-H14 82°; C4-C5-C7-N8 -178°; C5-C7-N8-H18 -168°,0.00
2,C2-C3-C4-C5 178°; C3-C4-C5-N6 -60°; C4-C5-N6-H14 -174°; C4-C5-C7-N8 -178°; C5-C7-N8-H18 -166°,0.66
3,C2-C3-C4-C5 -64°; C3-C4-C5-N6 -64°; C4-C5-N6-H14 -72°; C4-C5-C7-N8 -62°; C5-C7-N8-H18 174°,1.11
4,C2-C3-C4-C5 -80°; C3-C4-C5-N6 -176°; C4-C5-N6-H14 -78°; C4-C5-C7-N8 61°; C5-C7-N8-H18 149°,1.19
5,C2-C3-C4-C5 -67°; C3-C4-C5-N6 -62°; C4-C5-N6-H14 168°; C4-C5-C7-N8 -180°; C5-C7-N8-H18 -77°,1.27

C=C[C@H](C#N)C[C@@H](C=C)[N+](=O)[O-]

conformer,shape,relative energy (kcal/mol)
1,C1-C2-C3-C4 5°; C2-C3-C6-C7 -178°; C3-C6-C7-C8 63°; C6-C7-C8-C9 -118°; C6-C7-N10-O11 -62°,0.00
2,C1-C2-C3-C4 6°; C2-C3-C6-C7 65°; C3-C6-C7-C8 168°; C6-C7-C8-C9 -122°; C6-C7-N10-O11 -45°,0.25
3,C1-C2-C3-C4 -129°; C2-C3-C6-C7 -63°; C3-C6-C7-C8 -178°; C6-C7-C8-C9 -122°; C6-C7-N10-O11 125°,0.29
4,C1-C2-C3-C4 -123°; C2-C3-C6-C7 176°; C3-C6-C7-C8 61°; C6-C7-C8-C9 -117°; C6-C7-N10-O11 -64°,0.63
5,C1-C2-C3-C4 -127°; C2-C3-C6-C7 -59°; C3-C6-C7-C8 180°; C6-C7-C8-C9 -1°; C6-C7-N10-O11 -31°,1.22